Bonds broken and formed, computed (isolated molecules, 298.15 K, bond dissociation enthalpies in kcal/mol, from a machine-learned potential, ±0.6 kcal/mol)

CC(=O)Oc1ccncc1OC(C)=O + chlorine, ClCl → hydrogen chloride, Cl + CC(=O)Oc1cncc(Cl)c1OC(C)=O; broken H-C in CC(=O)Oc1ccncc1OC(C)=O 114.3, Cl-Cl in chlorine, ClCl 57.8; formed H-Cl in hydrogen chloride, Cl 103.0, C-Cl in CC(=O)Oc1cncc(Cl)c1OC(C)=O 95.5; ΔH 172.1 - 198.5 = -26.4 kcal/mol

CC(=O)Oc1ccncc1S(C)(=O)=O + hydrogen chloride, Cl → CC(=O)Oc1ccncc1S(=O)(=O)CCl + hydrogen, [H][H]; broken C-H in CC(=O)Oc1ccncc1S(C)(=O)=O 104.3, Cl-H in hydrogen chloride, Cl 103.0; formed C-Cl in CC(=O)Oc1ccncc1S(=O)(=O)CCl 81.9, H-H in hydrogen, [H][H] 104.1; ΔH 207.3 - 186.0 = 21.3 kcal/mol